Distorted molecules: calculated positions (Å) and forces (kJ/mol/Å, ±0.9); atoms in the order of the SMILES, hydrogens last

**COCCSSCCCO**

Energy above the relaxed shape: 726.4 kJ/mol

C1: at (1.813, 0.287, -1.866); force (541.0, 88.3, -310.9)
O2: at (1.032, -0.499, -1.212); force (-224.8, -350.6, 515.3)
C3: at (1.774, -1.438, -0.456); force (-448.8, -433.3, -126.6)
C4: at (0.876, -2.279, 0.519); force (-309.1, -257.0, -364.5)
S5: at (0.239, -1.315, 1.759); force (-295.4, 160.2, 160.8)
S6: at (-1.946, -1.117, 1.205); force (242.3, -399.0, 311.4)
C7: at (-2.067, 0.045, 0.043); force (-616.7, 193.4, 300.7)
C8: at (-2.160, 1.384, 0.680); force (88.9, 610.4, -339.9)
C9: at (-0.812, 1.971, 1.377); force (-313.5, 692.3, -1261.6)
O10: at (0.209, 2.021, 0.403); force (307.4, -586.6, -173.1)
H11: at (2.812, 0.542, -1.450); force (-97.3, 92.2, 124.2)
H12: at (1.219, 1.060, -2.192); force (-48.1, 209.1, -104.2)
H13: at (2.337, -0.270, -2.655); force (-80.4, -2.9, -122.2)
H14: at (2.034, -2.261, -1.087); force (109.6, -9.7, -107.2)
H15: at (2.520, -1.201, 0.159); force (321.8, 233.9, 163.0)
H16: at (-0.145, -2.795, -0.109); force (260.7, 181.7, 132.9)
H17: at (1.194, -3.290, 0.877); force (91.2, 114.9, -18.3)
H18: at (-1.456, 0.148, -0.665); force (522.7, -16.8, -541.6)
H19: at (-3.050, -0.240, -0.455); force (80.6, 50.6, 48.6)
H20: at (-2.997, 1.692, 1.276); force (-61.6, -63.8, 32.8)
H21: at (-2.232, 2.214, -0.378); force (-9.0, -208.2, 281.9)
H22: at (-0.719, 1.342, 1.960); force (274.1, -922.4, 1105.3)
H23: at (-0.711, 3.003, 1.428); force (-171.3, 183.6, 223.1)
H24: at (0.588, 0.939, 0.218); force (-164.0, 439.7, 70.4)

**O/N=C(/CBr)Oc1ccccc1**

Energy above the relaxed shape: 278.0 kJ/mol

O1: at (0.531, 1.706, -1.603); force (-1.3, -2.0, 4.0)
N2: at (-0.353, 0.920, -2.338); force (2.9, 0.3, -0.8)
C3: at (-1.192, 0.317, -1.588); force (-4.1, -2.5, 8.1)
C4: at (-2.255, -0.483, -2.240); force (-0.6, 1.3, 1.5)
Br5: at (-2.015, -2.377, -1.855); force (1.3, 0.5, 0.6)
O6: at (-1.294, 0.408, -0.240); force (-15.2, 14.1, 1.2)
C7: at (-0.193, 0.139, 0.560); force (-130.6, 48.9, -81.2)
C8: at (-0.201, 0.720, 1.818); force (-10.6, 11.4, 12.6)
C9: at (0.835, 0.439, 2.698); force (-36.1, 87.0, 133.6)
C10: at (1.869, -0.411, 2.319); force (-103.6, 350.8, 616.4)
C11: at (1.616, -0.785, 1.143); force (1073.9, -901.6, -425.3)
C12: at (0.822, -0.717, 0.163); force (-564.5, 215.1, -343.8)
H13: at (1.085, 2.085, -2.289); force (1.6, 1.1, -2.7)
H14: at (-2.219, -0.364, -3.315); force (0.3, -0.1, -1.3)
H15: at (-3.231, -0.223, -1.842); force (0.2, -0.4, -0.6)
H16: at (-1.011, 1.382, 2.088); force (2.9, -2.8, -1.2)
H17: at (0.835, 0.890, 3.680); force (-15.0, 12.8, 7.1)
H18: at (2.676, -0.626, 3.004); force (3.6, -25.1, -49.4)
H19: at (2.653, -1.650, 0.751); force (-250.1, 208.4, 94.1)
H20: at (0.805, -1.167, -0.820); force (45.1, -16.9, 27.3)

**CS(=O)(=O)[C@@H](Cl)Cc1ccc(C(F)(F)F)cc1**

Energy above the relaxed shape: 649.3 kJ/mol

C1: at (3.424, 2.190, 2.262); force (87.1, 441.1, -387.2)
S2: at (2.746, 2.242, 0.554); force (-96.5, -1270.9, 947.6)
O3: at (3.614, 1.598, -0.224); force (591.1, -489.3, -515.5)
O4: at (2.441, 3.434, 0.248); force (-496.6, 1674.1, -378.7)
C5: at (1.263, 1.149, 0.623); force (143.9, -9.8, -230.2)
Cl6: at (0.188, 1.709, 1.747); force (-204.2, 117.2, 247.5)
C7: at (0.554, 1.056, -0.786); force (23.9, -410.9, 451.7)
C8: at (-0.467, -0.152, -0.637); force (119.1, 965.4, -51.3)
C9: at (-0.096, -1.311, -0.939); force (550.0, -578.8, -108.1)
C10: at (-0.934, -2.303, -0.982); force (-757.6, -201.4, 122.2)
C11: at (-2.362, -2.065, -0.701); force (282.0, 282.8, 7.3)
C12: at (-3.319, -3.175, -0.742); force (-452.6, 1280.1, -194.0)
F13: at (-3.752, -3.283, -1.950); force (-218.8, 36.3, -382.6)
F14: at (-4.426, -2.744, 0.014); force (57.0, -123.8, -6.6)
F15: at (-2.900, -4.195, -0.488); force (492.7, -1315.1, 536.3)
C16: at (-2.772, -0.703, -0.504); force (628.0, -383.4, -94.0)
C17: at (-1.757, 0.211, -0.546); force (-195.7, 405.8, 110.7)
H18: at (4.336, 2.900, 2.008); force (-111.8, -203.3, 89.6)
H19: at (3.502, 1.227, 2.540); force (103.0, -289.1, 104.6)
H20: at (2.814, 2.777, 2.870); force (-112.8, 64.5, 112.3)
H21: at (1.565, 0.168, 0.904); force (68.9, -67.4, 25.1)
H22: at (0.153, 1.966, -0.801); force (-202.8, 336.7, -119.1)
H23: at (1.337, 0.871, -1.409); force (159.4, -45.7, -233.4)
H24: at (0.915, -1.673, -1.047); force (57.7, 82.7, -22.8)
H25: at (-0.780, -3.316, -1.102); force (127.4, -175.8, -49.8)
H26: at (-3.681, -0.428, -0.497); force (-632.0, 163.0, 44.6)
H27: at (-1.926, 1.393, -0.432); force (-9.9, -285.0, -25.8)

**CO[C@@](O)(CS(C)(=O)=O)[N+](=O)[O-]**

Energy above the relaxed shape: 81.9 kJ/mol

C1: at (2.646, -1.635, -0.077); force (-4.6, 1.1, -9.3)
O2: at (1.573, -1.059, -0.831); force (-38.6, -135.9, -88.5)
C3: at (0.821, -0.158, -0.149); force (38.0, -198.5, -96.8)
O4: at (1.693, 0.634, 0.406); force (-301.9, 622.1, 274.7)
C5: at (-0.228, 0.364, -1.123); force (3.6, 23.8, 11.3)
S6: at (-1.357, 1.591, -0.485); force (-8.6, -20.5, -22.2)
C7: at (-2.593, 0.709, 0.407); force (-2.4, 2.8, -1.0)
O8: at (-1.976, 2.204, -1.617); force (1.3, 3.8, 6.0)
O9: at (-0.616, 2.398, 0.454); force (38.5, -4.0, 15.7)
N10: at (0.021, -0.967, 0.971); force (-15.2, -3.1, -8.6)
O11: at (0.053, -0.551, 2.114); force (3.4, 3.8, 6.3)
O12: at (-0.614, -1.932, 0.577); force (-2.9, 1.7, 6.0)
H13: at (3.359, -0.871, 0.218); force (3.3, -7.5, -0.9)
H14: at (2.262, -2.147, 0.805); force (0.3, -1.1, 2.1)
H15: at (3.111, -2.354, -0.740); force (-1.5, -1.7, -2.2)
H16: at (1.001, 1.511, 0.745); force (280.1, -285.3, -97.6)
H17: at (0.297, 0.885, -1.923); force (1.0, 1.4, -2.0)
H18: at (-0.800, -0.461, -1.541); force (3.8, -1.9, 4.0)
H19: at (-2.166, 0.252, 1.294); force (1.5, -2.1, 2.3)
H20: at (-3.050, -0.025, -0.250); force (1.3, 1.1, 0.6)
H21: at (-3.321, 1.468, 0.689); force (-0.3, -0.1, 0.0)